## Calculated effects of one substituent (isolated molecules, 298.15 K, from a machine-learned potential, ±0.02 eV)

### Deprotonation enthalpy

substituent,molecule,product,deprotonation enthalpy (eV)
nitro,O=[N+]([O-])c1c[nH]c(S)n1,O=[N+]([O-])c1c[n-]c(S)n1,13.929
cyano,N#Cc1c[nH]c(S)n1,N#Cc1c[n-]c(S)n1,14.056
methylsulfonyl,CS(=O)(=O)c1c[nH]c(S)n1,CS(=O)(=O)c1c[n-]c(S)n1,14.062
carboxy,O=C(O)c1c[nH]c(S)n1,O=C(O)c1c[n-]c(S)n1,14.063
formyl,O=Cc1c[nH]c(S)n1,O=Cc1c[n-]c(S)n1,14.233
trifluoromethyl,FC(F)(F)c1c[nH]c(S)n1,FC(F)(F)c1c[n-]c(S)n1,14.277
acetyl,CC(=O)c1c[nH]c(S)n1,CC(=O)c1c[n-]c(S)n1,14.323
methoxycarbonyl,COC(=O)c1c[nH]c(S)n1,COC(=O)c1c[n-]c(S)n1,14.371
carbamoyl,NC(=O)c1c[nH]c(S)n1,NC(=O)c1c[n-]c(S)n1,14.373
bromo,Sc1nc(Br)c[nH]1,Sc1nc(Br)c[n-]1,14.430
chloro,Sc1nc(Cl)c[nH]1,Sc1nc(Cl)c[n-]1,14.472
ethynyl,C#Cc1c[nH]c(S)n1,C#Cc1c[n-]c(S)n1,14.480
acetoxy,CC(=O)Oc1c[nH]c(S)n1,CC(=O)Oc1c[n-]c(S)n1,14.499
phenyl,Sc1nc(-c2ccccc2)c[nH]1,Sc1nc(-c2ccccc2)c[n-]1,14.545
methylthio,CSc1c[nH]c(S)n1,CSc1c[n-]c(S)n1,14.568
fluoro,Fc1c[nH]c(S)n1,Fc1c[n-]c(S)n1,14.597
acetamido,CC(=O)Nc1c[nH]c(S)n1,CC(=O)Nc1c[n-]c(S)n1,14.609
hydroxymethyl,OCc1c[nH]c(S)n1,OCc1c[n-]c(S)n1,14.610
vinyl,C=Cc1c[nH]c(S)n1,C=Cc1c[n-]c(S)n1,14.654
benzyl,Sc1nc(Cc2ccccc2)c[nH]1,Sc1nc(Cc2ccccc2)c[n-]1,14.713
aminomethyl,NCc1c[nH]c(S)n1,NCc1c[n-]c(S)n1,14.726
tert-butyl,CC(C)(C)c1c[nH]c(S)n1,CC(C)(C)c1c[n-]c(S)n1,14.820
hydroxy,Oc1c[nH]c(S)n1,Oc1c[n-]c(S)n1,14.823
cyclopropyl,Sc1nc(C2CC2)c[nH]1,Sc1nc(C2CC2)c[n-]1,14.826
isopropyl,CC(C)c1c[nH]c(S)n1,CC(C)c1c[n-]c(S)n1,14.840
methoxy,COc1c[nH]c(S)n1,COc1c[n-]c(S)n1,14.846
H,Sc1ncc[nH]1,Sc1ncc[n-]1,14.848
ethyl,CCc1c[nH]c(S)n1,CCc1c[n-]c(S)n1,14.866
dimethylamino,CN(C)c1c[nH]c(S)n1,CN(C)c1c[n-]c(S)n1,14.888
methyl,Cc1c[nH]c(S)n1,Cc1c[n-]c(S)n1,14.902
amino,Nc1c[nH]c(S)n1,Nc1c[n-]c(S)n1,14.916

substituent,molecule,product,deprotonation enthalpy (eV)
cyano,N#CC(N)Cc1ccc(F)cc1,N#CC([NH-])Cc1ccc(F)cc1,16.162
hydroxy,NC(O)Cc1ccc(F)cc1,[NH-]C(O)Cc1ccc(F)cc1,16.260
hydroxymethyl,NC(CO)Cc1ccc(F)cc1,[NH-]C(CO)Cc1ccc(F)cc1,16.262
2-thienyl,NC(Cc1ccc(F)cc1)c1cccs1,[NH-]C(Cc1ccc(F)cc1)c1cccs1,16.422
trimethylsilyl,C[Si](C)(C)C(N)Cc1ccc(F)cc1,C[Si](C)(C)C([NH-])Cc1ccc(F)cc1,16.590
4-aminophenyl,Nc1ccc(C(N)Cc2ccc(F)cc2)cc1,[NH-]C(Cc1ccc(F)cc1)c1ccc(N)cc1,16.627
H,NCCc1ccc(F)cc1,[NH-]CCc1ccc(F)cc1,16.905

### Proton affinity

substituent,molecule,product,proton affinity (eV)
cyano,COC(=O)c1cnc(C#N)cn1,COC(=O)c1c[nH+]c(C#N)cn1,8.531
nitro,COC(=O)c1cnc([N+](=O)[O-])cn1,COC(=O)c1c[nH+]c([N+](=O)[O-])cn1,8.541
fluoro,COC(=O)c1cnc(F)cn1,COC(=O)c1c[nH+]c(F)cn1,8.598
trifluoromethyl,COC(=O)c1cnc(C(F)(F)F)cn1,COC(=O)c1c[nH+]c(C(F)(F)F)cn1,8.707
chloro,COC(=O)c1cnc(Cl)cn1,COC(=O)c1c[nH+]c(Cl)cn1,8.826
methylsulfonyl,COC(=O)c1cnc(S(C)(=O)=O)cn1,COC(=O)c1c[nH+]c(S(C)(=O)=O)cn1,8.866
bromo,COC(=O)c1cnc(Br)cn1,COC(=O)c1c[nH+]c(Br)cn1,8.879
hydroxy,COC(=O)c1cnc(O)cn1,COC(=O)c1c[nH+]c(O)cn1,8.913
formyl,COC(=O)c1cnc(C=O)cn1,COC(=O)c1c[nH+]c(C=O)cn1,8.949
carboxy,COC(=O)c1cnc(C(=O)O)cn1,COC(=O)c1c[nH+]c(C(=O)O)cn1,9.016
mercapto,COC(=O)c1cnc(S)cn1,COC(=O)c1c[nH+]c(S)cn1,9.035
carbamoyl,COC(=O)c1cnc(C(N)=O)cn1,COC(=O)c1c[nH+]c(C(N)=O)cn1,9.067
H,COC(=O)c1cnccn1,COC(=O)c1c[nH+]ccn1,9.073
methoxy,COC(=O)c1cnc(OC)cn1,COC(=O)c1c[nH+]c(OC)cn1,9.123
ethynyl,C#Cc1cnc(C(=O)OC)cn1,C#Cc1cnc(C(=O)OC)c[nH+]1,9.139
acetyl,COC(=O)c1cnc(C(C)=O)cn1,COC(=O)c1c[nH+]c(C(C)=O)cn1,9.146
methylthio,COC(=O)c1cnc(SC)cn1,COC(=O)c1c[nH+]c(SC)cn1,9.201
vinyl,C=Cc1cnc(C(=O)OC)cn1,C=Cc1cnc(C(=O)OC)c[nH+]1,9.240
acetoxy,COC(=O)c1cnc(OC(C)=O)cn1,COC(=O)c1c[nH+]c(OC(C)=O)cn1,9.259
methoxycarbonyl,COC(=O)c1cnc(C(=O)OC)cn1,COC(=O)c1c[nH+]c(C(=O)OC)cn1,9.273
amino,COC(=O)c1cnc(N)cn1,COC(=O)c1c[nH+]c(N)cn1,9.284
cyclopropyl,COC(=O)c1cnc(C2CC2)cn1,COC(=O)c1c[nH+]c(C2CC2)cn1,9.306
ethyl,CCc1cnc(C(=O)OC)cn1,CCc1cnc(C(=O)OC)c[nH+]1,9.340
isopropyl,COC(=O)c1cnc(C(C)C)cn1,COC(=O)c1c[nH+]c(C(C)C)cn1,9.356
hydroxymethyl,COC(=O)c1cnc(CO)cn1,COC(=O)c1c[nH+]c(CO)cn1,9.380
phenyl,COC(=O)c1cnc(-c2ccccc2)cn1,COC(=O)c1c[nH+]c(-c2ccccc2)cn1,9.416
tert-butyl,COC(=O)c1cnc(C(C)(C)C)cn1,COC(=O)c1c[nH+]c(C(C)(C)C)cn1,9.437
acetamido,COC(=O)c1cnc(NC(C)=O)cn1,COC(=O)c1c[nH+]c(NC(C)=O)cn1,9.479
benzyl,COC(=O)c1cnc(Cc2ccccc2)cn1,COC(=O)c1c[nH+]c(Cc2ccccc2)cn1,9.549
dimethylamino,COC(=O)c1cnc(N(C)C)cn1,COC(=O)c1c[nH+]c(N(C)C)cn1,9.596
aminomethyl,COC(=O)c1cnc(CN)cn1,COC(=O)c1c[nH+]c(CN)cn1,9.634